Calculated conformers (gas phase, atoms numbered as in the SMILES, hydrogens last, ±0.4 kJ/mol):

**CC(=O)N(C(=O)O)[C@H]1CCC[C@H](C(N)=O)C1**

conformer: shape, ΔE (kJ/mol)
1: C1-C2-N4-C5 -176°; C2-N4-C5-O6 175°; N4-C5-O7-H20 2°; C2-N4-C8-C9 122°; C11-C12-C13-N14 58°; N4 on C8 equatorial; C13 on C12 axial; hydrogen bond O7-H···O3 1.57 Å, 0.00
2: C1-C2-N4-C5 166°; C2-N4-C5-O6 -167°; N4-C5-O7-H20 -3°; C2-N4-C8-C9 -44°; C11-C12-C13-N14 -138°; N4 on C8 equatorial; C13 on C12 axial; hydrogen bond O7-H···O3 1.56 Å; hydrogen bond N14-H···O6 2.03 Å, 12.67
3: C1-C2-N4-C5 13°; C2-N4-C5-O6 -26°; N4-C5-O7-H20 178°; C2-N4-C8-C9 143°; C11-C12-C13-N14 -138°; N4 on C8 equatorial; C13 on C12 axial; hydrogen bond N14-H···O3 2.11 Å, 17.58
4: C1-C2-N4-C5 -38°; C2-N4-C5-O6 -166°; N4-C5-O7-H20 -179°; C2-N4-C8-C9 -46°; C11-C12-C13-N14 -140°; N4 on C8 equatorial; C13 on C12 axial; hydrogen bond N14-H···O6 2.16 Å, 22.91
5: C1-C2-N4-C5 5°; C2-N4-C5-O6 -8°; N4-C5-O7-H20 178°; C2-N4-C8-C9 -67°; C11-C12-C13-N14 59°; N4 on C8 equatorial; C13 on C12 axial, 26.05

**CC(=O)N(C(=O)O)c1[nH]c(F)cc1C(F)F**

1: C1-C2-N4-C5 -176°; C2-N4-C5-O6 176°; N4-C5-O7-H20 0°; C2-N4-C8-N9 -109°; C12-C13-C14-F15 -172°; hydrogen bond O7-H···O3 1.61 Å, 0.00
2: C1-C2-N4-C5 180°; C2-N4-C5-O6 179°; N4-C5-O7-H20 -1°; C2-N4-C8-N9 -98°; C12-C13-C14-F15 152°; hydrogen bond O7-H···O3 1.62 Å, 1.15
3: C1-C2-N4-C5 -172°; C2-N4-C5-O6 171°; N4-C5-O7-H20 2°; C2-N4-C8-N9 -102°; C12-C13-C14-F15 79°; hydrogen bond O7-H···O3 1.62 Å, 1.26
4: C1-C2-N4-C5 14°; C2-N4-C5-O6 0°; N4-C5-O7-H20 -178°; C2-N4-C8-N9 -65°; C12-C13-C14-F15 157°, 20.53
5: C1-C2-N4-C5 -14°; C2-N4-C5-O6 -172°; N4-C5-O7-H20 -179°; C2-N4-C8-N9 123°; C12-C13-C14-F15 31°, 28.09

**CC(=O)N(C(=O)O)c1cccc(N)c1C=O**

1: C1-C2-N4-C5 179°; C2-N4-C5-O6 -178°; N4-C5-O7-H20 0°; C2-N4-C8-C9 -84°; C11-C12-N13-H24 -173°; hydrogen bond O7-H···O3 1.61 Å; hydrogen bond N13-H···O16 1.90 Å, 0.00
2: C1-C2-N4-C5 -3°; C2-N4-C5-O6 2°; N4-C5-O7-H20 180°; C2-N4-C8-C9 -92°; C11-C12-N13-H24 173°; hydrogen bond N13-H···O16 1.91 Å, 17.95
3: C1-C2-N4-C5 172°; C2-N4-C5-O6 -171°; N4-C5-O7-H20 -4°; C2-N4-C8-C9 -94°; C11-C12-N13-H24 -26°; hydrogen bond O7-H···O3 1.61 Å, 23.90

**CC(=O)N(C(=O)O)c1cccnc1**

1: C1-C2-N4-C5 178°; C2-N4-C5-O6 -178°; N4-C5-O7-H17 0°; C2-N4-C8-C9 102°; hydrogen bond O7-H···O3 1.61 Å, 0.00
2: C1-C2-N4-C5 -179°; C2-N4-C5-O6 179°; N4-C5-O7-H17 0°; C2-N4-C8-C9 -96°; hydrogen bond O7-H···O3 1.62 Å, 0.03
3: C1-C2-N4-C5 1°; C2-N4-C5-O6 1°; N4-C5-O7-H17 -179°; C2-N4-C8-C9 85°, 16.33
4: C1-C2-N4-C5 -1°; C2-N4-C5-O6 -177°; N4-C5-O7-H17 180°; C2-N4-C8-C9 97°, 26.31

**CC(=O)N(C(=O)O)c1ncncn1**

1: C1-C2-N4-C5 -179°; C2-N4-C5-O6 178°; N4-C5-O7-H17 1°; C2-N4-C8-N9 97°; hydrogen bond O7-H···O3 1.64 Å, 0.00
2: C1-C2-N4-C5 -69°; C2-N4-C5-O6 4°; N4-C5-O7-H17 4°; C2-N4-C8-N9 -12°; hydrogen bond O7-H···N13 1.71 Å, 11.03
3: C1-C2-N4-C5 -3°; C2-N4-C5-O6 -2°; N4-C5-O7-H17 180°; C2-N4-C8-N9 95°, 12.67
4: C1-C2-N4-C5 179°; C2-N4-C5-O6 95°; N4-C5-O7-H17 178°; C2-N4-C8-N9 174°, 24.10

**CC(=O)N(C(=O)O[C@H](Br)Nc1cc[nH]c1)c1oc(C)cc1Cl**

1: C1-C2-N4-C5 -7°; C2-N4-C5-O6 -3°; N4-C5-O7-C8 170°; C5-O7-C8-Br9 -84°; O7-C8-N10-C11 60°, 0.00
2: C1-C2-N4-C5 15°; C2-N4-C5-O6 9°; N4-C5-O7-C8 -171°; C5-O7-C8-Br9 -89°; O7-C8-N10-C11 -67°, 6.58
3: C1-C2-N4-C5 12°; C2-N4-C5-O6 6°; N4-C5-O7-C8 -171°; C5-O7-C8-Br9 -96°; O7-C8-N10-C11 -62°, 10.49
4: C1-C2-N4-C5 -174°; C2-N4-C5-O6 -178°; N4-C5-O7-C8 173°; C5-O7-C8-Br9 -82°; O7-C8-N10-C11 -175°, 16.13